# Bond dissociation enthalpy by substituent (calculated, gas phase, 298.15 K, machine-learned potential, ±2 kJ/mol)

substituent	molecule	product	bond dissociation enthalpy (kJ/mol)
aminomethyl	NCCNC(=O)NCBr	NCCN[C]=O + [NH]CBr	395
methyl	CCNC(=O)NCBr	CCN[C]=O + [NH]CBr	397
tert-butyl	CC(C)(C)CNC(=O)NCBr	CC(C)(C)CN[C]=O + [NH]CBr	398
hydroxymethyl	O=C(NCBr)NCCO	O=[C]NCCO + [NH]CBr	399
nitro	O=C(NCBr)NC[N+](=O)[O-]	O=[C]NC[N+](=O)[O-] + [NH]CBr	410

substituent	molecule	product	bond dissociation enthalpy (kJ/mol)
mercapto	NCc1cccc(S(=O)(=O)NCS)c1	NCc1cccc([S](=O)=O)c1 + [NH]CS	303
amino	NCNS(=O)(=O)c1cccc(CN)c1	[NH]CN + NCc1cccc([S](=O)=O)c1	305
methyl	CCNS(=O)(=O)c1cccc(CN)c1	CC[NH] + NCc1cccc([S](=O)=O)c1	310
methoxycarbonyl	COC(=O)CNS(=O)(=O)c1cccc(CN)c1	COC(=O)C[NH] + NCc1cccc([S](=O)=O)c1	311
aminomethyl	NCCNS(=O)(=O)c1cccc(CN)c1	[NH]CCN + NCc1cccc([S](=O)=O)c1	314